Calculated enthalpies of homolysis (gas phase, 298.15 K, ±2 kJ/mol)

**FC(F)(F)OC=S**

{"bond": "C-F", "radicals_formed": "fluorine atom ([F]) + F[C](F)OC=S", "enthalpy_of_homolysis_kj_per_mol": 526}
{"bond": "C-O", "radicals_formed": "F[C](F)F + [O]C=S", "enthalpy_of_homolysis_kj_per_mol": 306}
{"bond": "C-O", "radicals_formed": "[O]C(F)(F)F + [CH]=S", "enthalpy_of_homolysis_kj_per_mol": 400}
{"bond": "C-H", "radicals_formed": "FC(F)(F)O[C]=S + hydrogen atom ([H])", "enthalpy_of_homolysis_kj_per_mol": 399}

**COC(=O)c1ccc(S(C)(=O)=O)o1**

{"bond": "C-O", "radicals_formed": "methyl radical ([CH3]) + CS(=O)(=O)c1ccc(C([O])=O)o1", "enthalpy_of_homolysis_kj_per_mol": 377}
{"bond": "C-O", "radicals_formed": "methoxy radical (C[O]) + CS(=O)(=O)c1ccc([C]=O)o1", "enthalpy_of_homolysis_kj_per_mol": 421}
{"bond": "C-C", "radicals_formed": "CO[C]=O + CS(=O)(=O)c1cc[c]o1", "enthalpy_of_homolysis_kj_per_mol": 473}
{"bond": "C-S", "radicals_formed": "COC(=O)c1cc[c]o1 + C[S](=O)=O", "enthalpy_of_homolysis_kj_per_mol": 356}
{"bond": "C-S", "radicals_formed": "COC(=O)c1ccc([S](=O)=O)o1 + methyl radical ([CH3])", "enthalpy_of_homolysis_kj_per_mol": 308}
{"bond": "C-H", "radicals_formed": "[CH2]OC(=O)c1ccc(S(C)(=O)=O)o1 + hydrogen atom ([H])", "enthalpy_of_homolysis_kj_per_mol": 417}
{"bond": "C-H", "radicals_formed": "COC(=O)c1[c]cc(S(C)(=O)=O)o1 + hydrogen atom ([H])", "enthalpy_of_homolysis_kj_per_mol": 507}
{"bond": "C-H", "radicals_formed": "COC(=O)c1c[c]c(S(C)(=O)=O)o1 + hydrogen atom ([H])", "enthalpy_of_homolysis_kj_per_mol": 511}
{"bond": "C-H", "radicals_formed": "[CH2]S(=O)(=O)c1ccc(C(=O)OC)o1 + hydrogen atom ([H])", "enthalpy_of_homolysis_kj_per_mol": 436}